**Calculated bond dissociation enthalpies (gas phase, 298.15 K, ±0.5 kcal/mol)**

**COC(=O)C(C)(C)CF**

bond: radicals formed; bond dissociation enthalpy (kcal/mol)
C-C: COC(=O)[C](C)C + [CH2]F; 81.8
C-C: COC(=O)[C](C)CF + [CH3] (methyl radical); 82.3
C-O: [CH3] (methyl radical) + CC(C)(CF)C([O])=O; 87.7
C-C: CO[C]=O + C[C](C)CF; 90.0
C-H: [CH2]OC(=O)C(C)(C)CF + [H] (hydrogen atom); 99.6
C-O: C[O] (methoxy radical) + CC(C)([C]=O)CF; 100.0
C-H: COC(=O)C(C)(C)[CH]F + [H] (hydrogen atom); 100.4
C-H: [CH2]C(C)(CF)C(=O)OC + [H] (hydrogen atom); 102.7
C-F: [CH2]C(C)(C)C(=O)OC + [F] (fluorine atom); 113.3

**COC1CCC(N)C1**

C-O: [CH3] (methyl radical) + NC1CCC([O])C1; 82.8
C-N: COC1C[CH]CC1 + [NH2] (amino radical); 84.4
C-O: C[O] (methoxy radical) + NC1C[CH]CC1; 84.4
C-H: COC1CC[C](N)C1 + [H] (hydrogen atom); 91.0
C-H: CO[C]1CCC(N)C1 + [H] (hydrogen atom); 94.5
C-H: [CH2]OC1CCC(N)C1 + [H] (hydrogen atom); 95.4
C-H: COC1[CH]CC(N)C1 + [H] (hydrogen atom); 97.4
C-H: COC1C[CH]C(N)C1 + [H] (hydrogen atom); 97.8
C-H: COC1[CH]C(N)CC1 + [H] (hydrogen atom); 98.2
N-H: COC1CCC([NH])C1 + [H] (hydrogen atom); 100.5

**NCc1cc(Cl)no1**

C-N: [NH2] (amino radical) + [CH2]c1cc(Cl)no1; 73.1
C-H: N[CH]c1cc(Cl)no1 + [H] (hydrogen atom); 80.6
C-Cl: NCc1c[c]no1 + [Cl] (chlorine atom); 97.8
N-H: [NH]Cc1cc(Cl)no1 + [H] (hydrogen atom); 100.7
C-C: [CH2]N + Clc1c[c]on1; 104.2
C-H: NCc1[c]c(Cl)no1 + [H] (hydrogen atom); 122.5